Calculated reaction enthalpies from bond strengths (gas phase, 298.15 K, bond dissociation enthalpies in kJ/mol, from a machine-learned potential, ±2 kJ/mol)

CC(C)C(C)(C)CS + chlorine, ClCl -> CC(C)C(C)(Cl)CS + chloromethane, CCl
Broken: C-C in CC(C)C(C)(C)CS 352.0, Cl-Cl in chlorine, ClCl 242.0
Formed: C-Cl in CC(C)C(C)(Cl)CS 347.8, C-Cl in chloromethane, CCl 349.7
ΔH = 594.0 - 697.5 = -103.5 kJ/mol